## Enthalpies of isomers of C11H17P, computed (gas phase, 298.15 K, ±2 kJ/mol)

isomer                           enthalpy above the lowest of these (kJ/mol)
Cc1ccc(CCP(C)C)cc1               0
CC[C@@H](c1ccccc1)P(C)C          4
CCCc1cccc(P(C)C)c1               6
CP(C)C(C)(C)c1ccccc1             8
CP(C)CCCc1ccccc1                 10
CC(C)C[P@@](C)c1ccccc1           14
Cc1ccc(C[P@@H]C(C)C)cc1          20
CC(C)C[P@@H]Cc1ccccc1            27
C=C(C)[C@H]1C=C[C@H](P(C)C)C=C1  144
C=C(C)/C=C/C=C/C=C/P(C)C         177
CP(C)/C=C/C=C/C=C/C1CC1          235
C#C[C@@H](C=C)C[C@@H](C=C)P(C)C  307